Heats of reaction, calculated (isolated molecules, 298.15 K, machine-learned potential, ±0.7 kcal/mol)

| reaction | heat of reaction (kcal/mol) | Gibbs energy of reaction (kcal/mol) |
| --- | --- | --- |
| Nc1cccc2cc(C(F)(F)F)[nH]c12 + methane (C) = Cc1cc2cccc(N)c2[nH]1 + fluoroform (FC(F)F) | 3.1 | 1.2 |
| Nc1cccc2cc(C(F)(F)F)[nH]c12 + chlorine (ClCl) = Nc1ccc(Cl)c2cc(C(F)(F)F)[nH]c12 + hydrogen chloride (Cl) | -28.7 | -28.2 |
| C=CCCCCCC(=O)OC + hydrogen chloride (Cl) = COC(=O)CCCCCC(C)Cl | -17.7 | -7.3 |
| C=CCCCCCC(=O)OC + methane (C) = C=CCCCCCC + methyl formate (COC=O) | 9.8 | 6.2 |
| CSC1CC(Br)OC1=O + hydrogen chloride (Cl) = CSC1CC(Cl)OC1=O + hydrogen bromide (Br) | 1.2 | 1.1 |
| CSC1CC(Br)OC1=O = CSC1C=COC1=O + hydrogen bromide (Br) | 16.4 | 5.5 |